## Proton affinities, computed (isolated molecules, 298.15 K, from a machine-learned potential, ±0.5 kcal/mol)

### N#Cc1nc(Cl)c[nH]1

ion formed: atom, proton affinity (kcal/mol)
N#Cc1[nH]cc(Cl)[nH+]1: N, 204.6
[NH+]#Cc1nc(Cl)c[nH]1: N, 184.8

### N#Cc1nc(N)c[nH]1

N#Cc1[nH]cc(N)[nH+]1: N, 213.3
N#Cc1nc([NH3+])c[nH]1: N, 202.2
[NH+]#Cc1nc(N)c[nH]1: N, 194.0

### N#Cc1nc(S)c[nH]1

N#Cc1[nH]cc(S)[nH+]1: N, 209.5
[NH+]#Cc1nc(S)c[nH]1: N, 188.1
N#Cc1nc([SH2+])c[nH]1: S, 182.0

### NC(=O)c1c[nH]c(Br)n1

NC(=O)c1c[nH]c(Br)[nH+]1: N, 217.0
NC(=[OH+])c1c[nH]c(Br)n1: O, 215.1